## Vibrations, calculated (gas phase, harmonic)

### C#CC[C@H]1C=CCOO1, C7H8O2

Vibrational wavenumbers, cm⁻¹: 71, 103, 152, 272, 331, 335, 351, 407, 496, 547, 594, 648, 659, 694, 823, 849, 868, 936, 973, 978, 1020, 1024, 1074, 1089, 1135, 1188, 1218, 1268, 1297, 1353, 1365, 1391, 1425, 1478, 1485, 1705, 2180, 3027, 3032, 3059, 3090, 3108, 3180, 3199, 3463
Zero-point energy: 84.3 kcal/mol
Entropy at 298.15 K (vibrations below 60 cm^-1 counted as 60): 375.6 J/(mol K)
Rotational constants (GHz): 4.295, 1.002, 0.862

### CN(C)[C@H]1CCC[C@H](Br)C1, C8H16BrN

Vibrational wavenumbers, cm⁻¹: 55, 80, 122, 198, 223, 233, 251, 260, 348, 357, 397, 426, 477, 493, 525, 631, 727, 801, 838, 875, 896, 918, 934, 1008, 1034, 1049, 1069, 1074, 1114, 1119, 1133, 1153, 1169, 1206, 1219, 1261, 1267, 1296, 1309, 1334, 1354, 1362, 1379, 1385, 1394, 1404, 1442, 1475, 1485, 1490, 1494, 1500, 1505, 1516, 1516, 1534, 2906, 2937, 2944, 3035, 3040, 3046, 3056, 3088, 3090, 3092, 3098, 3102, 3115, 3126, 3135, 3138
Zero-point energy: 147.3 kcal/mol
Entropy at 298.15 K (vibrations below 60 cm^-1 counted as 60): 429.3 J/(mol K)
Rotational constants (GHz): 1.736, 0.505, 0.429

### C#CC[C@](O)(C#N)CCN, C7H10N2O

Vibrational wavenumbers, cm⁻¹: 57, 79, 112, 154, 192, 217, 257, 292, 319, 332, 375, 400, 473, 504, 578, 628, 644, 664, 728, 785, 862, 897, 916, 953, 976, 1000, 1051, 1092, 1126, 1152, 1213, 1275, 1321, 1334, 1362, 1387, 1431, 1469, 1474, 1503, 1523, 1657, 2181, 2278, 3024, 3050, 3060, 3088, 3105, 3110, 3465, 3500, 3511, 3595
Zero-point energy: 102.5 kcal/mol
Entropy at 298.15 K (vibrations below 60 cm^-1 counted as 60): 424.2 J/(mol K)
Rotational constants (GHz): 1.708, 1.051, 0.788